## Calculated isomers (isolated molecules, 298.15 K, machine-learned potential, ±1.8 kJ/mol)

### C14H22ClN3O3S

isomer: enthalpy above the lowest of these (kJ/mol)
C=C[C@@H](O)CN(c1ncc([C@](Cl)(CN)C(=O)O)s1)C(C)(C)C: 0.0
C=C[C@@H](O)CN(c1ncc([C@@](Cl)(CN)C(=O)O)s1)C(C)(C)C: 7.8

### C6H11FN2O3

CC(=O)O[C@@H](N)C(=O)NCCF: 0.0
CC(=O)N[C@@H]1O[C@H](N)C[C@@H](F)O1: 27.4
NN[C@@]1(F)CCOC[C@H]1C(=O)O: 115.9